Computed conformers (gas phase, atoms numbered as in the SMILES, hydrogens last, from a machine-learned potential, ±0.1 kcal/mol)

**F[C@@H]1C[C@@H](C#Cc2cnccn2)NN1**

conformer: shape; relative energy (kcal/mol)
1: differs in other angles; 0.00
2: differs in other angles; 1.07
3: differs in other angles; 2.13
4: differs in other angles; 3.87
5: differs in other angles; 5.24

**F[C@@H]1C[C@H](C#Cc2cnccn2)NN1**

1: differs in other angles; 0.00
2: differs in other angles; 0.03
3: differs in other angles; 0.04
4: differs in other angles; 0.11
5: differs in other angles; 4.83

**CC(=O)NC=[N+]=[N-]**

conformer: shape | relative energy (kcal/mol)
1: C1-C2-N4-C5 -2°; C2-N4-C5-N6 86° | 0.00
2: C1-C2-N4-C5 -173°; C2-N4-C5-N6 -87° | 0.29
3: C1-C2-N4-C5 -179°; C2-N4-C5-N6 -80° | 0.33

12
CC(=O)NC=[N+]=[N-] conformer 1, 0.00 kcal/mol
C 0.438 1.400 0.418
C 0.684 0.593 -0.829
O 1.183 1.051 -1.834
N 0.299 -0.731 -0.784
C -0.262 -1.379 0.321
N -1.556 -1.311 0.487
N -2.681 -1.225 0.631
H 0.816 2.401 0.251
H 0.938 0.949 1.274
H -0.627 1.443 0.645
H 0.480 -1.244 -1.633
H 0.286 -1.948 1.051

12
CC(=O)NC=[N+]=[N-] conformer 2, 0.29 kcal/mol
C -1.876 0.629 0.257
C -0.380 0.516 0.410
O 0.291 1.318 1.019
N 0.172 -0.597 -0.189
C 1.525 -0.933 -0.025
N 2.383 -0.385 -0.847
N 3.128 0.043 -1.588
H -2.219 0.244 -0.702
H -2.358 0.058 1.049
H -2.158 1.671 0.359
H -0.442 -1.252 -0.638
H 1.936 -1.312 0.894

12
CC(=O)NC=[N+]=[N-] conformer 3, 0.33 kcal/mol
C 1.148 0.318 1.585
C 0.521 -0.378 0.404
O 1.005 -1.348 -0.136
N -0.645 0.204 -0.045
C -1.376 -0.316 -1.124
N -0.949 -0.032 -2.327
N -0.607 0.251 -3.372
H 1.671 1.210 1.239
H 1.866 -0.352 2.045
H 0.403 0.623 2.318
H -1.013 0.990 0.461
H -2.025 -1.170 -1.046

**C=CCNC(=O)c1cccc(C2CC2)c1**

1: C1-C2-C3-N4 -6°; C2-C3-N4-C5 97°; C3-N4-C5-O6 6°; N4-C5-C7-C8 -20°; C10-C11-C12-C13 -145° | 0.00
2: C1-C2-C3-N4 121°; C2-C3-N4-C5 87°; C3-N4-C5-O6 6°; N4-C5-C7-C8 -22°; C10-C11-C12-C13 37° | 0.11
3: C1-C2-C3-N4 121°; C2-C3-N4-C5 87°; C3-N4-C5-O6 7°; N4-C5-C7-C8 158°; C10-C11-C12-C13 142° | 0.31
4: C1-C2-C3-N4 110°; C2-C3-N4-C5 -84°; C3-N4-C5-O6 -7°; N4-C5-C7-C8 21°; C10-C11-C12-C13 142° | 0.85
5: C1-C2-C3-N4 121°; C2-C3-N4-C5 87°; C3-N4-C5-O6 6°; N4-C5-C7-C8 160°; C10-C11-C12-C13 54° | 1.13

**CC(C)[C@@H]1C[C@@H](N(C)C2CCCC2)OCO1**

1: C1-C2-C4-C5 173°; C5-C6-N7-C8 57°; C6-N7-C9-C10 50°; C2 on C4 axial; N7 on C6 equatorial | 0.00
2: C1-C2-C4-C5 -60°; C5-C6-N7-C8 -48°; C6-N7-C9-C10 -157°; C2 on C4 equatorial; N7 on C6 axial | 0.37
3: C1-C2-C4-C5 177°; C5-C6-N7-C8 74°; C6-N7-C9-C10 -50°; C2 on C4 axial; N7 on C6 equatorial | 1.73
4: C1-C2-C4-C5 179°; C5-C6-N7-C8 70°; C6-N7-C9-C10 177° | 1.85
5: C1-C2-C4-C5 -174°; C5-C6-N7-C8 176°; C6-N7-C9-C10 87°; C2 on C4 equatorial; N7 on C6 axial | 2.99

**CC(C)/C=C\B(O)O**

1: C1-C2-C4-C5 122°; C4-C5-B6-O7 -177°; C5-B6-O7-H18 0°; C5-B6-O8-H19 -180° | 0.00
2: C1-C2-C4-C5 133°; C4-C5-B6-O7 -152°; C5-B6-O7-H18 -178°; C5-B6-O8-H19 3° | 0.88
3: C1-C2-C4-C5 128°; C4-C5-B6-O7 34°; C5-B6-O7-H18 3°; C5-B6-O8-H19 -177° | 0.89

19
CC(C)/C=C\B(O)O conformer 1, 0.00 kcal/mol
C -1.753 1.273 0.486
C -0.649 0.230 0.656
C -0.982 -0.713 1.811
C -0.506 -0.558 -0.610
C 0.586 -0.703 -1.378
B 2.006 -0.097 -1.172
O 2.998 -0.293 -2.098
O 2.334 0.644 -0.075
H -2.704 0.791 0.250
H -1.885 1.842 1.406
H -1.517 1.969 -0.317
H 0.289 0.736 0.872
H -1.122 -0.150 2.734
H -1.905 -1.259 1.608
H -0.186 -1.439 1.968
H -1.420 -1.065 -0.916
H 0.452 -1.327 -2.260
H 2.714 -0.817 -2.846
H 3.248 0.935 -0.121

19
CC(C)/C=C\B(O)O conformer 2, 0.88 kcal/mol
C -1.737 -1.009 -1.052
C -0.833 -0.062 -0.268
C -1.674 0.908 0.563
C 0.085 -0.851 0.622
C 1.410 -0.697 0.773
B 2.334 0.358 0.090
O 3.637 0.020 -0.113
O 1.945 1.617 -0.288
H -2.347 -1.603 -0.369
H -2.409 -0.452 -1.705
H -1.153 -1.695 -1.664
H -0.239 0.505 -0.988
H -2.355 1.474 -0.072
H -2.271 0.360 1.294
H -1.051 1.611 1.116
H -0.415 -1.637 1.185
H 1.903 -1.400 1.437
H 4.132 0.742 -0.506
H 1.038 1.811 -0.053

19
CC(C)/C=C\B(O)O conformer 3, 0.89 kcal/mol
C 1.215 -0.379 1.836
C 0.567 -0.478 0.456
C 0.731 -1.891 -0.106
C -0.888 -0.119 0.551
C -1.561 0.774 -0.191
B -1.012 1.645 -1.364
O -0.039 1.249 -2.244
O -1.562 2.875 -1.555
H 0.733 -1.069 2.530
H 2.273 -0.637 1.786
H 1.124 0.627 2.241
H 1.074 0.229 -0.202
H 1.784 -2.164 -0.166
H 0.232 -2.615 0.541
H 0.291 -1.983 -1.100
H -1.421 -0.651 1.336
H -2.604 0.925 0.069
H 0.248 0.348 -2.098
H -1.186 3.314 -2.321